# Conformers of F/C=C\[C@H]1C[C@@H]1CF, computed (isolated molecules, atoms numbered as in the SMILES, hydrogens last, from a machine-learned potential, ±0.4 kJ/mol)

conformer,shape,ΔE (kJ/mol)
1,C2-C3-C4-C5 144°; C5-C6-C7-F8 -151°,0.00
2,C2-C3-C4-C5 36°; C5-C6-C7-F8 -149°,5.13
3,C2-C3-C4-C5 -32°; C5-C6-C7-F8 -150°,5.46
4,C2-C3-C4-C5 33°; C5-C6-C7-F8 -35°,9.39

16
F/C=C\[C@H]1C[C@@H]1CF conformer 1, 0.00 kJ/mol
F -2.7373 -0.4705 -1.6108
C -1.6424 0.0305 -2.2110
C -0.4761 0.0999 -1.5843
C -0.2313 -0.3418 -0.2036
C 1.0989 -0.9682 0.1358
C 0.7720 0.4081 0.6348
C 0.5037 0.5799 2.0899
F -0.3673 1.6409 2.3037
H -1.8330 0.3517 -3.2224
H 0.3494 0.5149 -2.1479
H -1.0934 -0.7270 0.3218
H 1.0998 -1.7787 0.8499
H 1.8257 -1.0576 -0.6571
H 1.2749 1.2366 0.1549
H 1.4172 0.7977 2.6425
H 0.0390 -0.3165 2.5036

16
F/C=C\[C@H]1C[C@@H]1CF conformer 2, 5.13 kJ/mol
F -1.1853 2.8057 0.2239
C 0.1232 2.6628 -0.0441
C 0.7652 1.5098 0.0915
C 0.1888 0.2179 0.5220
C -1.2000 -0.1942 0.1334
C -0.0161 -0.8668 -0.5053
C 0.2905 -2.2736 -0.1297
F 1.6600 -2.5105 -0.2090
H 0.5749 3.5848 -0.3764
H 1.8222 1.5376 -0.1404
H 0.5416 -0.1392 1.4820
H -1.7718 -0.7613 0.8533
H -1.7762 0.4852 -0.4725
H 0.1964 -0.5980 -1.5309
H -0.1961 -2.9859 -0.7954
H -0.0171 -2.4743 0.8976

16
F/C=C\[C@H]1C[C@@H]1CF conformer 3, 5.46 kJ/mol
F -1.1943 2.1242 0.9693
C -0.1785 2.4863 0.1576
C 0.6935 1.6091 -0.3221
C 0.7383 0.1492 -0.0988
C 0.2846 -0.4872 1.1935
C -0.5183 -0.6868 -0.0567
C -0.4903 -2.0281 -0.7026
F -0.6669 -1.9138 -2.0772
H -0.1723 3.5450 -0.0452
H 1.4525 2.0341 -0.9640
H 1.5784 -0.3358 -0.5753
H 0.8667 -1.3210 1.5584
H -0.1268 0.1586 1.9513
H -1.4518 -0.1475 -0.1242
H 0.4718 -2.5153 -0.5357
H -1.2866 -2.6711 -0.3285

16
F/C=C\[C@H]1C[C@@H]1CF conformer 4, 9.39 kJ/mol
F -0.7193 -2.7325 1.1281
C 0.0727 -2.6664 0.0449
C 0.2344 -1.5587 -0.6675
C -0.3745 -0.2349 -0.4157
C -0.6609 0.2592 0.9771
C 0.4670 0.8573 0.1930
C 0.3746 2.2602 -0.3251
F -0.9335 2.5554 -0.6877
H 0.5499 -3.6105 -0.1683
H 0.8867 -1.6608 -1.5259
H -1.0650 0.1063 -1.1764
H -1.5484 0.8605 1.1015
H -0.4148 -0.3890 1.8021
H 1.4676 0.5732 0.4928
H 0.9941 2.4000 -1.2111
H 0.6692 2.9808 0.4381